Proton affinities, computed (isolated molecules, 298.15 K, ±2 kJ/mol)

C#CCCC(Cl)S(C)=O

ion formed,atom,proton affinity (kJ/mol)
C#CCCC(Cl)S(C)=[OH+],O,895

C#CCCCC(Cl)C(=O)OC

ion formed,atom,proton affinity (kJ/mol)
C#CCCCC(Cl)C(=[OH+])OC,O,835
C#CCCCC(Cl)C(=O)[OH+]C,O,755

C=CCC(Cl)CCC(C)=O

ion formed,atom,proton affinity (kJ/mol)
C=CCC(Cl)CCC(C)=[OH+],O,851